Heats of reaction, computed (isolated molecules, 298.15 K, from a machine-learned potential, ±3 kJ/mol)

| reaction | type | reaction enthalpy (kJ/mol) | ΔG (kJ/mol) |
| --- | --- | --- | --- |
| OCc1cnncc1CNO + nitric acid, O[N+](=O)[O-] ⇌ O=[N+]([O-])c1nncc(CO)c1CNO + water, O | nitration of the aromatic ring with nitric acid | -99 | -93 |
| OCc1cnncc1CNO + methane, C ⇌ methanol, CO + Cc1cnncc1CNO | exchange of groups with methane | 26 | 14 |
| OCc1cnncn1 + nitric acid, O[N+](=O)[O-] ⇌ O=[N+]([O-])c1nncc(CO)n1 + water, O | nitration of the aromatic ring with nitric acid | -89 | -85 |
| OCc1cnncn1 ⇌ O=Cc1cnncn1 + hydrogen, [H][H] | loss of hydrogen from the alcohol | 85 | 49 |